## Isomers of C8H10N2, calculated (gas phase, 298.15 K, machine-learned potential, ±0.5 kcal/mol)

isomer: enthalpy above the lowest of these (kcal/mol)
- CC(C)c1ccn(C#N)c1: 15.3
- c1cc2c(cn1)CCNC2: 0.0